## Conformers (computed, gas phase, atoms numbered as in the SMILES, hydrogens last, from a machine-learned potential, ±0.4 kJ/mol)

### NC(=O)[C@@H]1C[C@@H](OC(F)(F)F)Cc2nn[nH]c21

conformer: shape | ΔE (kJ/mol)
1: H18-N1-C2-O3 180°; N1-C2-C4-C5 -22°; C5-C6-O7-C8 -104°; C6-O7-C8-F9 -62°; hydrogen bond N16-H···O3 2.24 Å | 0.0
2: H18-N1-C2-O3 179°; N1-C2-C4-C5 -22°; C5-C6-O7-C8 -128°; C6-O7-C8-F9 62°; hydrogen bond N16-H···O3 2.24 Å | 0.1
3: H18-N1-C2-O3 1°; N1-C2-C4-C5 -21°; C5-C6-O7-C8 -168°; C6-O7-C8-F9 161° | 4.2
4: H18-N1-C2-O3 -11°; N1-C2-C4-C5 -160°; C5-C6-O7-C8 -135°; C6-O7-C8-F9 -177° | 8.4

### NC(=O)[C@@H]1C[C@H](OC(F)(F)F)Cc2nn[nH]c21

1: H18-N1-C2-O3 -177°; N1-C2-C4-C5 -19°; C5-C6-O7-C8 103°; C6-O7-C8-F9 -58°; hydrogen bond N16-H···O3 2.26 Å | 0.0
2: H18-N1-C2-O3 -2°; N1-C2-C4-C5 -18°; C5-C6-O7-C8 167°; C6-O7-C8-F9 73° | 3.6
3: H18-N1-C2-O3 -158°; N1-C2-C4-C5 13°; C5-C6-O7-C8 137°; C6-O7-C8-F9 178°; hydrogen bond N1-H···O7 2.11 Å | 4.1

### CC(C)N1CCC(C=O)CC1

1: C1-C2-N4-C5 56°; C6-C7-C8-O9 125°; C2 on N4 equatorial; C8 on C7 equatorial | 0.0
2: C1-C2-N4-C5 -57°; C6-C7-C8-O9 125°; C2 on N4 equatorial; C8 on C7 equatorial | 2.8
3: C1-C2-N4-C5 -59°; C6-C7-C8-O9 -121°; C2 on N4 equatorial; C8 on C7 equatorial | 3.6
4: C1-C2-N4-C5 178°; C6-C7-C8-O9 124°; C2 on N4 axial; C8 on C7 equatorial | 11.9
5: C1-C2-N4-C5 75°; C6-C7-C8-O9 123°; C2 on N4 axial; C8 on C7 equatorial | 18.8